# Computed enthalpies of isomers of C8H15NO2 (isolated molecules, 298.15 K, ±0.2 kcal/mol)

| isomer | enthalpy above the lowest of these (kcal/mol) |
| --- | --- |
| CN(C)CC(=O)/C=C\CCO | 0.0 |
| CN(C)CC(=O)/C=C/CCO | 0.4 |